Heats of reaction, calculated (isolated molecules, 298.15 K, ±3 kJ/mol)

reaction: ΔH (kJ/mol), Gibbs energy of reaction (kJ/mol)
- CC12CCSC1CCO2 + OO → CC12CCS(=O)C1CCO2 + O: -214.6, -207.6